**Bond lengths and angles (calculated, isolated molecules, atoms numbered as in the SMILES, hydrogens last)**

**C=CCC#COC(C)=O**

bond	length (Å)
C1=C2	1.330
C2-C3	1.506
C3-C4	1.461
C4#C5	1.200
C5-O6	1.321
O6-C7	1.390
C7-C8	1.493
C7=O9	1.191
C1-H10	1.082
C1-H11	1.080
C2-H12	1.084
C3-H13	1.092
C3-H14	1.092
C8-H15	1.083
C8-H16	1.088
C8-H17	1.088

angle	value (degrees)
C1-C2-C3	125.3
C2-C3-C4	113.6
C3-C4-C5	177.1
C4-C5-O6	177.8
C5-O6-C7	115.5
O6-C7-C8	109.3
O6-C7-O9	122.5
C8-C7-O9	128.1

**C#Cc1cc(O)cc(Cl)c1**

bond	length (Å)
C1#C2	1.207
C2-C3	1.431
C3:C4	1.398
C4:C5	1.389
C5-O6	1.360
C5:C7	1.392
C7:C8	1.385
C8-Cl9	1.730
C8:C10	1.387
C10:C3	1.396
C1-H11	1.062
C4-H12	1.082
O6-H13	0.960
C7-H14	1.079
C10-H15	1.078

angle	value (degrees)
C1-C2-C3	179.6
C2-C3-C4	119.8
C2-C3-C10	119.9
C4-C3-C10	120.3
C3-C4-C5	119.7
C4-C5-O6	122.5
C4-C5-C7	120.8
O6-C5-C7	116.8
C5-C7-C8	118.6
C7-C8-Cl9	118.8
C7-C8-C10	122.2
Cl9-C8-C10	119.0
C8-C10-C3	118.5

**c1cnnc(C[C@]23CCN[C@H]2CCS3)c1**

bond	length (Å)
C1:C2	1.394
C2:N3	1.329
N3:N4	1.333
N4:C5	1.335
C5-C6	1.499
C6-C7	1.536
C7-C8	1.531
C8-C9	1.522
C9-N10	1.470
N10-C11	1.478
C11-C12	1.522
C12-C13	1.519
C13-S14	1.817
C5:C15	1.399
C15:C1	1.375
C11-C7	1.555
S14-C7	1.839
C1-H16	1.080
C2-H17	1.081
C6-H18	1.092
C6-H19	1.091
C8-H20	1.089
C8-H21	1.094
C9-H22	1.088
C9-H23	1.091
N10-H24	1.010
C11-H25	1.091
C12-H26	1.089
C12-H27	1.091
C13-H28	1.088
C13-H29	1.089
C15-H30	1.080

angle	value (degrees)
C2-C1-C15	117.1
C1-C2-N3	123.5
C2-N3-N4	119.2
N3-N4-C5	120.3
N4-C5-C6	115.2
N4-C5-C15	122.4
C6-C5-C15	122.4
C5-C6-C7	114.2
C6-C7-C8	111.9
C6-C7-C11	114.5
C6-C7-S14	110.6
C8-C7-C11	103.6
C8-C7-S14	110.1
C11-C7-S14	105.8

**c1cnnc(C[C@]23CCN[C@@H]2CCS3)c1**

bond	length (Å)
C1:C2	1.394
C2:N3	1.328
N3:N4	1.333
N4:C5	1.336
C5-C6	1.500
C6-C7	1.541
C7-C8	1.524
C8-C9	1.562
C9-N10	1.491
N10-C11	1.450
C11-C12	1.509
C12-C13	1.547
C13-S14	1.855
C5:C15	1.399
C15:C1	1.375
C11-C7	1.536
S14-C7	1.811
C1-H16	1.080
C2-H17	1.081
C6-H18	1.091
C6-H19	1.090
C8-H20	1.087
C8-H21	1.089
C9-H22	1.088
C9-H23	1.089
N10-H24	1.012
C11-H25	1.096
C12-H26	1.088
C12-H27	1.090
C13-H28	1.087
C13-H29	1.087
C15-H30	1.080

angle	value (degrees)
C2-C1-C15	117.2
C1-C2-N3	123.5
C2-N3-N4	119.2
N3-N4-C5	120.3
N4-C5-C6	115.4
N4-C5-C15	122.3
C6-C5-C15	122.2
C5-C6-C7	113.1
C6-C7-C8	111.3
C6-C7-C11	112.5
C6-C7-S14	110.9
C8-C7-C11	98.6
C8-C7-S14	121.0
C11-C7-S14	101.2

**Cc1ccc([C@@H]2CC[C@H](N)CC2)cc1**

bond	length (Å)
C1-C2	1.503
C2:C3	1.392
C3:C4	1.392
C4:C5	1.393
C5-C6	1.507
C6-C7	1.532
C7-C8	1.525
C8-C9	1.526
C9-N10	1.466
C9-C11	1.526
C11-C12	1.525
C5:C13	1.397
C13:C14	1.389
C14:C2	1.395
C12-C6	1.532
C1-H15	1.089
C1-H16	1.089
C1-H17	1.091
C3-H18	1.083
C4-H19	1.083
C6-H20	1.097
C7-H21	1.091
C7-H22	1.091
C8-H23	1.094
C8-H24	1.093
C9-H25	1.097
N10-H26	1.012
N10-H27	1.012
C11-H28	1.094
C11-H29	1.093
C12-H30	1.091
C12-H31	1.092
C13-H32	1.083
C14-H33	1.083

angle	value (degrees)
C1-C2-C3	121.1
C1-C2-C14	121.0
C3-C2-C14	117.9
C2-C3-C4	121.0
C3-C4-C5	121.2
C4-C5-C6	121.1
C4-C5-C13	117.8
C6-C5-C13	121.1
C5-C6-C7	111.8
C5-C6-C12	111.9
C7-C6-C12	110.0
C6-C7-C8	111.3
C7-C8-C9	112.3
C8-C9-N10	109.2

**Cc1ccc([C@@H]2CC[C@@H](N)CC2)cc1**

bond	length (Å)
C1-C2	1.503
C2:C3	1.396
C3:C4	1.388
C4:C5	1.397
C5-C6	1.508
C6-C7	1.532
C7-C8	1.524
C8-C9	1.521
C9-N10	1.461
C9-C11	1.521
C11-C12	1.524
C5:C13	1.392
C13:C14	1.392
C14:C2	1.391
C12-C6	1.532
C1-H15	1.088
C1-H16	1.089
C1-H17	1.091
C3-H18	1.083
C4-H19	1.083
C6-H20	1.096
C7-H21	1.091
C7-H22	1.094
C8-H23	1.093
C8-H24	1.093
C9-H25	1.101
N10-H26	1.012
N10-H27	1.012
C11-H28	1.093
C11-H29	1.093
C12-H30	1.094
C12-H31	1.091
C13-H32	1.083
C14-H33	1.083

angle	value (degrees)
C1-C2-C3	120.8
C1-C2-C14	121.3
C3-C2-C14	117.9
C2-C3-C4	121.1
C3-C4-C5	121.0
C4-C5-C6	121.3
C4-C5-C13	117.8
C6-C5-C13	120.9
C5-C6-C7	112.1
C5-C6-C12	112.1
C7-C6-C12	109.9
C6-C7-C8	111.3
C7-C8-C9	111.5
C8-C9-N10	109.4